Distorted molecules: calculated positions (Å) and forces (eV/Å, ±0.009); atoms in the order of the SMILES, hydrogens last

# C=CCS/C=C\c1ccc([N+](=O)[O-])cc1

Energy above the relaxed shape: 0.378 eV

26
positions, forces
C 1.949 -4.681 -0.113 0.034 -0.012 0.006
C 0.677 -4.318 -0.274 -0.003 -0.009 -0.034
C -0.114 -3.619 0.777 0.022 0.015 0.023
S -0.641 -1.953 0.268 -0.016 0.022 -0.015
C 0.919 -1.198 0.107 -0.040 0.041 0.004
C 1.196 0.110 -0.043 -0.162 -0.112 -0.036
C 0.288 1.251 -0.108 1.995 1.118 0.530
C -1.037 1.241 -0.370 -2.621 -6.057 -1.300
C -1.891 2.272 -0.424 -0.560 2.277 0.161
C -1.325 3.511 -0.171 -0.203 0.410 0.006
N -2.179 4.702 -0.199 0.027 0.040 0.008
O -1.653 5.781 0.031 -0.018 0.038 -0.001
O -3.366 4.544 -0.449 0.033 -0.015 0.006
C 0.028 3.661 0.097 -0.008 0.023 0.002
C 0.822 2.528 0.120 0.463 0.099 0.101
H 2.471 -4.498 0.818 -0.009 -0.003 -0.007
H 2.497 -5.180 -0.900 -0.016 0.009 0.010
H 0.173 -4.503 -1.215 0.003 0.008 0.018
H 0.439 -3.546 1.712 -0.004 -0.007 -0.013
H -1.054 -4.134 0.974 -0.013 -0.010 0.003
H 1.745 -1.896 0.135 0.020 -0.012 -0.002
H 2.249 0.363 -0.092 -0.031 0.021 -0.008
H -1.521 0.186 -0.617 1.045 2.245 0.541
H -2.943 2.202 -0.647 0.055 -0.182 -0.008
H 0.432 4.643 0.281 -0.004 -0.005 -0.003
H 1.880 2.627 0.325 0.013 0.057 0.008

# CC(=O)OC[C@@H](Oc1ccccc1)C(=O)O

Energy above the relaxed shape: 10.299 eV

28
positions, forces
C -0.572 -2.864 0.329 2.655 0.766 3.946
C -0.914 -1.916 -0.714 10.572 -2.530 3.501
O -1.927 -1.484 -0.784 -9.594 4.556 -2.939
O 0.345 -1.374 -1.105 -2.154 -0.013 -5.220
C 0.136 -0.652 -2.498 4.765 4.462 10.562
C -0.225 1.021 -1.660 2.673 -3.402 -1.332
O 0.832 1.372 -0.739 -2.318 -1.682 0.048
C 0.462 0.861 0.487 0.611 0.955 4.897
C 1.608 0.584 1.394 0.521 2.774 -13.996
C 1.463 0.227 2.584 12.737 -3.955 3.040
C 0.423 0.106 3.179 -16.132 -1.522 8.320
C -0.851 0.487 2.500 -2.042 0.285 1.110
C -0.927 0.922 1.145 12.299 -6.045 4.845
C -0.224 1.997 -2.685 -6.375 0.320 -6.955
O -0.955 1.855 -3.771 3.492 -0.156 4.395
O 0.129 3.189 -2.365 2.604 1.550 0.694
H -0.135 -2.175 1.361 -1.067 -1.597 -3.225
H -1.465 -3.231 0.760 -0.667 -1.201 0.134
H 0.268 -3.523 0.097 -0.625 -0.210 0.166
H 1.052 -0.330 -2.846 1.941 -0.440 -0.859
H -0.598 -0.675 -3.088 -6.084 -1.634 -4.222
H -1.189 0.944 -1.225 -0.642 -0.213 0.403
H 2.600 0.534 0.690 -2.201 0.156 2.391
H 2.403 -0.325 3.001 -1.358 1.549 -0.119
H 0.116 -0.322 4.336 1.709 1.197 -3.441
H -1.938 0.477 3.138 3.363 0.027 -1.761
H -1.557 1.436 0.750 -8.092 5.210 -4.494
H 0.853 3.035 -1.718 -0.592 0.791 0.113

# CC(=O)c1ccc(C(C)C)cc1

Energy above the relaxed shape: 2.013 eV

26
positions, forces
C -2.822 -1.762 2.654 1.468 1.480 1.795
C -2.519 -2.057 1.204 6.349 9.475 6.882
O -3.092 -2.844 0.700 -6.120 -9.190 -7.067
C -1.409 -1.155 0.559 -1.601 -1.725 -0.708
C -1.189 -1.485 -0.814 2.306 2.023 1.139
C -0.119 -0.759 -1.444 -1.899 -0.406 2.992
C 0.606 0.223 -0.749 -0.576 0.466 -1.108
C 1.654 1.104 -1.411 0.189 -4.398 -3.449
C 2.993 0.872 -0.779 1.885 0.650 -0.573
C 1.302 2.472 -1.573 0.103 5.843 1.451
C 0.262 0.542 0.532 -1.344 -1.174 1.341
C -0.739 -0.139 1.250 0.674 -0.756 -2.563
H -3.547 -2.390 3.160 -0.193 -0.155 -0.542
H -3.078 -0.700 2.791 -0.418 -0.253 -0.267
H -1.902 -1.780 3.288 -0.356 -0.378 -0.570
H -1.743 -2.287 -1.291 0.063 0.260 0.071
H 0.060 -0.940 -2.426 0.768 -0.453 -2.740
H 1.676 0.693 -2.530 0.378 0.412 2.061
H 3.219 -0.193 -0.719 0.123 0.090 -0.229
H 3.067 1.243 0.241 -0.288 0.192 0.101
H 3.812 1.425 -1.362 -1.054 -0.921 0.730
H 2.082 3.161 -2.158 -1.438 -1.762 1.246
H 1.226 2.931 -0.505 0.290 -0.304 -1.590
H 0.321 2.720 -1.987 0.121 -0.554 -0.242
H 0.782 1.294 1.027 0.845 1.255 0.754
H -0.936 0.076 2.257 -0.278 0.285 1.086